# Conformers (calculated, isolated molecules, atoms numbered as in the SMILES, hydrogens last, ±0.4 kJ/mol)

## N#C[C@@H]1CCC[C@@H]2NC[C@H]([C@H](CN)[C@H]3CC[C@H](Br)N3)CC[C@@H]12

conformer,shape,ΔE (kJ/mol)
1,C9-C10-C11-C12 92°; C10-C11-C12-N13 -64°; C11-C12-N13-H38 -75°; C10-C11-C14-C15 -175°; C2 on C3 equatorial; N8 on C7 equatorial; C21 on C22 equatorial; hydrogen bond N19-H···N8 2.01 Å,0.0
2,C9-C10-C11-C12 -47°; C10-C11-C12-N13 -64°; C11-C12-N13-H38 -165°; C10-C11-C14-C15 -51°; C2 on C3 equatorial; N8 on C7 equatorial; C21 on C22 equatorial; hydrogen bond N19-H···N13 2.25 Å,15.5
3,C9-C10-C11-C12 180°; C10-C11-C12-N13 -62°; C11-C12-N13-H38 -166°; C10-C11-C14-C15 -84°; C2 on C3 equatorial; N8 on C7 equatorial; C21 on C22 equatorial,23.3
4,C9-C10-C11-C12 -81°; C10-C11-C12-N13 55°; C11-C12-N13-H38 -178°; C10-C11-C14-C15 -167°; C2 on C3 equatorial; N8 on C7 equatorial; C21 on C22 equatorial,24.6
5,C9-C10-C11-C12 -82°; C10-C11-C12-N13 164°; C11-C12-N13-H38 64°; C10-C11-C14-C15 -56°; C2 on C3 equatorial; N8 on C7 equatorial; C21 on C22 equatorial,32.4

## N#C[C@@H]1CCC[C@H]2NC[C@@H]([C@@H](CN)[C@H]3CC[C@@H](Br)N3)CC[C@@H]12

conformer,shape,ΔE (kJ/mol)
1,C9-C10-C11-C12 79°; C10-C11-C12-N13 -165°; C11-C12-N13-H38 173°; C10-C11-C14-C15 63°; hydrogen bond N19-H···N13 2.01 Å,0.0
2,C9-C10-C11-C12 65°; C10-C11-C12-N13 -166°; C11-C12-N13-H38 176°; C10-C11-C14-C15 61°; hydrogen bond N19-H···N13 2.00 Å,1.8
3,C9-C10-C11-C12 172°; C10-C11-C12-N13 66°; C11-C12-N13-H38 -63°; C10-C11-C14-C15 103°; hydrogen bond N19-H···N13 2.18 Å,16.3
4,C9-C10-C11-C12 100°; C10-C11-C12-N13 -68°; C11-C12-N13-H38 -171°; C10-C11-C14-C15 -51°,16.6
5,C9-C10-C11-C12 -84°; C10-C11-C12-N13 -165°; C11-C12-N13-H38 177°; C10-C11-C14-C15 65°; hydrogen bond N19-H···N13 1.96 Å,22.9

## N#C[C@@H]1CCC[C@@H]2OCSC[C@H](C(=O)c3ccccn3)[C@@H]12

conformer,shape,ΔE (kJ/mol)
1,C11-C12-C13-O14 -87°; C12-C13-C15-C16 175°; C2 on C3 equatorial; O8 on C7 equatorial; C12 on C21 equatorial,0.0
2,C11-C12-C13-O14 -2°; C12-C13-C15-C16 163°; C2 on C3 equatorial; O8 on C7 equatorial; C12 on C21 equatorial,21.7
3,C11-C12-C13-O14 -100°; C12-C13-C15-C16 -175°,22.7